Bond lengths and angles (computed, gas phase, atoms numbered as in the SMILES, hydrogens last)

**C=C(C)/C=C/C=C\C=C/c1ccc(F)cc1**

| bond | length (Å) |
| --- | --- |
| C1=C2 | 1.343 |
| C2-C3 | 1.500 |
| C2-C4 | 1.455 |
| C4=C5 | 1.349 |
| C5-C6 | 1.444 |
| C6=C7 | 1.353 |
| C7-C8 | 1.448 |
| C8=C9 | 1.349 |
| C9-C10 | 1.468 |
| C10:C11 | 1.399 |
| C11:C12 | 1.388 |
| C12:C13 | 1.383 |
| C13-F14 | 1.343 |
| C13:C15 | 1.382 |
| C15:C16 | 1.390 |
| C16:C10 | 1.399 |
| C1-H17 | 1.081 |
| C1-H18 | 1.082 |
| C3-H19 | 1.091 |
| C3-H20 | 1.091 |
| C3-H21 | 1.087 |
| C4-H22 | 1.085 |
| C5-H23 | 1.082 |
| C6-H24 | 1.084 |
| C7-H25 | 1.082 |
| C8-H26 | 1.083 |
| C9-H27 | 1.084 |
| C11-H28 | 1.082 |
| C12-H29 | 1.080 |
| C15-H30 | 1.080 |
| C16-H31 | 1.080 |

| angle | value (degrees) |
| --- | --- |
| C1-C2-C3 | 121.5 |
| C1-C2-C4 | 119.8 |
| C3-C2-C4 | 118.8 |
| C2-C4-C5 | 125.0 |
| C4-C5-C6 | 122.6 |
| C5-C6-C7 | 126.3 |
| C6-C7-C8 | 125.2 |
| C7-C8-C9 | 126.3 |
| C8-C9-C10 | 127.6 |
| C9-C10-C11 | 119.0 |
| C9-C10-C16 | 122.8 |
| C11-C10-C16 | 118.2 |
| C10-C11-C12 | 121.4 |
| C11-C12-C13 | 118.4 |

**C=C(C)/C=C/C=C\C=C\c1ccc(F)cc1**

| bond | length (Å) |
| --- | --- |
| C1=C2 | 1.343 |
| C2-C3 | 1.501 |
| C2-C4 | 1.455 |
| C4=C5 | 1.349 |
| C5-C6 | 1.444 |
| C6=C7 | 1.354 |
| C7-C8 | 1.443 |
| C8=C9 | 1.348 |
| C9-C10 | 1.461 |
| C10:C11 | 1.399 |
| C11:C12 | 1.390 |
| C12:C13 | 1.381 |
| C13-F14 | 1.343 |
| C13:C15 | 1.385 |
| C15:C16 | 1.386 |
| C16:C10 | 1.401 |
| C1-H17 | 1.081 |
| C1-H18 | 1.080 |
| C3-H19 | 1.091 |
| C3-H20 | 1.091 |
| C3-H21 | 1.087 |
| C4-H22 | 1.085 |
| C5-H23 | 1.082 |
| C6-H24 | 1.084 |
| C7-H25 | 1.084 |
| C8-H26 | 1.083 |
| C9-H27 | 1.086 |
| C11-H28 | 1.082 |
| C12-H29 | 1.080 |
| C15-H30 | 1.080 |
| C16-H31 | 1.081 |

| angle | value (degrees) |
| --- | --- |
| C1-C2-C3 | 121.4 |
| C1-C2-C4 | 119.7 |
| C3-C2-C4 | 118.8 |
| C2-C4-C5 | 125.2 |
| C4-C5-C6 | 122.6 |
| C5-C6-C7 | 126.2 |
| C6-C7-C8 | 126.1 |
| C7-C8-C9 | 122.4 |
| C8-C9-C10 | 126.7 |
| C9-C10-C11 | 118.9 |
| C9-C10-C16 | 123.1 |
| C11-C10-C16 | 118.0 |
| C10-C11-C12 | 121.6 |
| C11-C12-C13 | 118.3 |

**C=C(C)/C=C/C=C/C=C/c1ccccc1**

| bond | length (Å) |
| --- | --- |
| C1=C2 | 1.343 |
| C2-C3 | 1.501 |
| C2-C4 | 1.455 |
| C4=C5 | 1.349 |
| C5-C6 | 1.441 |
| C6=C7 | 1.351 |
| C7-C8 | 1.441 |
| C8=C9 | 1.348 |
| C9-C10 | 1.461 |
| C10:C11 | 1.399 |
| C11:C12 | 1.390 |
| C12:C13 | 1.389 |
| C13:C14 | 1.393 |
| C14:C15 | 1.387 |
| C15:C10 | 1.401 |
| C1-H16 | 1.081 |
| C1-H17 | 1.082 |
| C3-H18 | 1.087 |
| C3-H19 | 1.091 |
| C3-H20 | 1.091 |
| C4-H21 | 1.085 |
| C5-H22 | 1.084 |
| C6-H23 | 1.086 |
| C7-H24 | 1.086 |
| C8-H25 | 1.085 |
| C9-H26 | 1.086 |
| C11-H27 | 1.082 |
| C12-H28 | 1.081 |
| C13-H29 | 1.081 |
| C14-H30 | 1.081 |
| C15-H31 | 1.081 |

| angle | value (degrees) |
| --- | --- |
| C1-C2-C3 | 121.4 |
| C1-C2-C4 | 119.8 |
| C3-C2-C4 | 118.8 |
| C2-C4-C5 | 125.2 |
| C4-C5-C6 | 123.5 |
| C5-C6-C7 | 123.7 |
| C6-C7-C8 | 123.8 |
| C7-C8-C9 | 123.0 |
| C8-C9-C10 | 126.9 |
| C9-C10-C11 | 118.7 |
| C9-C10-C15 | 123.2 |
| C11-C10-C15 | 118.1 |
| C10-C11-C12 | 121.2 |
| C11-C12-C13 | 120.0 |

**C=C(C)/C=C/C=C/C=C\c1ccccc1**

| bond | length (Å) |
| --- | --- |
| C1=C2 | 1.343 |
| C2-C3 | 1.500 |
| C2-C4 | 1.455 |
| C4=C5 | 1.349 |
| C5-C6 | 1.442 |
| C6=C7 | 1.351 |
| C7-C8 | 1.445 |
| C8=C9 | 1.349 |
| C9-C10 | 1.470 |
| C10:C11 | 1.399 |
| C11:C12 | 1.390 |
| C12:C13 | 1.391 |
| C13:C14 | 1.391 |
| C14:C15 | 1.389 |
| C15:C10 | 1.400 |
| C1-H16 | 1.082 |
| C1-H17 | 1.081 |
| C3-H18 | 1.091 |
| C3-H19 | 1.091 |
| C3-H20 | 1.087 |
| C4-H21 | 1.086 |
| C5-H22 | 1.084 |
| C6-H23 | 1.086 |
| C7-H24 | 1.084 |
| C8-H25 | 1.085 |
| C9-H26 | 1.084 |
| C11-H27 | 1.081 |
| C12-H28 | 1.081 |
| C13-H29 | 1.081 |
| C14-H30 | 1.081 |
| C15-H31 | 1.082 |

| angle | value (degrees) |
| --- | --- |
| C1-C2-C3 | 121.5 |
| C1-C2-C4 | 119.7 |
| C3-C2-C4 | 118.8 |
| C2-C4-C5 | 125.3 |
| C4-C5-C6 | 123.3 |
| C5-C6-C7 | 123.6 |
| C6-C7-C8 | 122.9 |
| C7-C8-C9 | 126.8 |
| C8-C9-C10 | 127.1 |
| C9-C10-C11 | 122.5 |
| C9-C10-C15 | 119.2 |
| C11-C10-C15 | 118.3 |
| C10-C11-C12 | 120.7 |
| C11-C12-C13 | 120.3 |

**C=C(C)/C=C/C=C\C=C/c1ccccc1**

| bond | length (Å) |
| --- | --- |
| C1=C2 | 1.343 |
| C2-C3 | 1.501 |
| C2-C4 | 1.456 |
| C4=C5 | 1.349 |
| C5-C6 | 1.444 |
| C6=C7 | 1.354 |
| C7-C8 | 1.448 |
| C8=C9 | 1.349 |
| C9-C10 | 1.469 |
| C10:C11 | 1.400 |
| C11:C12 | 1.388 |
| C12:C13 | 1.391 |
| C13:C14 | 1.391 |
| C14:C15 | 1.390 |
| C15:C10 | 1.399 |
| C1-H16 | 1.081 |
| C1-H17 | 1.081 |
| C3-H18 | 1.087 |
| C3-H19 | 1.091 |
| C3-H20 | 1.091 |
| C4-H21 | 1.086 |
| C5-H22 | 1.082 |
| C6-H23 | 1.084 |
| C7-H24 | 1.082 |
| C8-H25 | 1.083 |
| C9-H26 | 1.084 |
| C11-H27 | 1.082 |
| C12-H28 | 1.081 |
| C13-H29 | 1.081 |
| C14-H30 | 1.081 |
| C15-H31 | 1.081 |

| angle | value (degrees) |
| --- | --- |
| C1-C2-C3 | 121.5 |
| C1-C2-C4 | 119.9 |
| C3-C2-C4 | 118.7 |
| C2-C4-C5 | 124.9 |
| C4-C5-C6 | 122.8 |
| C5-C6-C7 | 126.2 |
| C6-C7-C8 | 125.2 |
| C7-C8-C9 | 126.3 |
| C8-C9-C10 | 127.7 |
| C9-C10-C11 | 118.9 |
| C9-C10-C15 | 122.7 |
| C11-C10-C15 | 118.3 |
| C10-C11-C12 | 121.0 |
| C11-C12-C13 | 120.1 |

**C=C(C)/C=C/C=C\C=C\c1ccccc1**

| bond | length (Å) |
| --- | --- |
| C1=C2 | 1.343 |
| C2-C3 | 1.501 |
| C2-C4 | 1.455 |
| C4=C5 | 1.349 |
| C5-C6 | 1.444 |
| C6=C7 | 1.354 |
| C7-C8 | 1.443 |
| C8=C9 | 1.348 |
| C9-C10 | 1.462 |
| C10:C11 | 1.401 |
| C11:C12 | 1.386 |
| C12:C13 | 1.393 |
| C13:C14 | 1.389 |
| C14:C15 | 1.390 |
| C15:C10 | 1.399 |
| C1-H16 | 1.081 |
| C1-H17 | 1.082 |
| C3-H18 | 1.091 |
| C3-H19 | 1.087 |
| C3-H20 | 1.091 |
| C4-H21 | 1.086 |
| C5-H22 | 1.082 |
| C6-H23 | 1.084 |
| C7-H24 | 1.084 |
| C8-H25 | 1.082 |
| C9-H26 | 1.086 |
| C11-H27 | 1.081 |
| C12-H28 | 1.081 |
| C13-H29 | 1.081 |
| C14-H30 | 1.081 |
| C15-H31 | 1.082 |

| angle | value (degrees) |
| --- | --- |
| C1-C2-C3 | 121.4 |
| C1-C2-C4 | 119.8 |
| C3-C2-C4 | 118.8 |
| C2-C4-C5 | 125.2 |
| C4-C5-C6 | 122.6 |
| C5-C6-C7 | 126.2 |
| C6-C7-C8 | 126.2 |
| C7-C8-C9 | 122.3 |
| C8-C9-C10 | 126.8 |
| C9-C10-C11 | 123.1 |
| C9-C10-C15 | 118.8 |
| C11-C10-C15 | 118.1 |
| C10-C11-C12 | 120.8 |
| C11-C12-C13 | 120.4 |